**Tautomeric equilibria, computed (gas phase, 298.15 K, machine-learned potential, ±3 kJ/mol)**

tautomer A: tautomer B | ΔH (A to B) (kJ/mol) | ΔG (A to B) (kJ/mol)
C=C(O)c1cccc(C(=O)OCC(C)C)c1: CC(=O)c1cccc(C(=O)OCC(C)C)c1 | -51.6 | -53.2